# Electron affinities of radicals (calculated, isolated molecules, 298.15 K, from a machine-learned potential, ±0.5 kcal/mol)

{"radical": "[CH2]C(=O)NCC=CO", "anion": "[CH2-]C(=O)NCC=CO", "electron_affinity_kcal_per_mol": 47.5}
{"radical": "CC(=O)[N]CC=CO", "anion": "CC(=O)[N-]CC=CO", "electron_affinity_kcal_per_mol": 72.9}
{"radical": "CC(=O)NCC=C[O]", "anion": "CC(=O)NCC=C[O-]", "electron_affinity_kcal_per_mol": 55.9}